# Reaction energies (calculated, isolated molecules, 298.15 K, ±0.8 kcal/mol)

| reaction | type | ΔH (kcal/mol) | ΔG (kcal/mol) |
| --- | --- | --- | --- |
| CC(CCl)N1CCN(C(F)(F)F)CC1 + hydrogen chloride, Cl = CC(C)N1CCN(C(F)(F)F)CC1 + chlorine, ClCl | reverse of the chlorination of a saturated carbon | 25.8 | 25.0 |
| CC(C)N1CCN(C(F)(F)F)C(Cl)C1 + hydrogen chloride, Cl = CC(C)N1CCN(C(F)(F)F)CC1 + chlorine, ClCl | reverse of the chlorination of a saturated carbon | 30.6 | 29.9 |
| ethane, CC + CCN1CCN(C(F)(F)F)CC1 = CC(C)N1CCN(C(F)(F)F)CC1 + methane, C | reverse of the exchange of groups with methane | -3.5 | -2.4 |